**Calculated torsional energies (isolated molecules, the rest relaxed at each angle, atoms numbered as in the SMILES, hydrogens last, from a machine-learned potential, ±0.4 kJ/mol)**

**NCc1cnco1**

| N1-C2-C3-C4 angle (degrees) | relative energy (kJ/mol) |
| --- | --- |
| 0 | 2 |
| 30 | 5 |
| 60 | 8 |
| 90 | 2 |
| 120 | 0 |
| 150 | 5 |
| 180 | 11 |
| 210 | 5 |
| 240 | 0 |
| 270 | 2 |
| 300 | 8 |
| 330 | 5 |

**C=C[C@@H](C)C=O**

| C1-C2-C3-C4 angle (degrees) | relative energy (kJ/mol) |
| --- | --- |
| 0 | 2 |
| 30 | 7 |
| 60 | 11 |
| 90 | 6 |
| 120 | 0 |
| 150 | 1 |
| 180 | 8 |
| 210 | 11 |
| 240 | 5 |
| 270 | 4 |
| 300 | 7 |
| 330 | 6 |

**S[C@@H]1CO1**

| H5-S1-C2-C3 angle (degrees) | relative energy (kJ/mol) |
| --- | --- |
| 0 | 4 |
| 30 | 4 |
| 60 | 8 |
| 90 | 9 |
| 120 | 4 |
| 150 | 0 |
| 180 | 3 |
| 210 | 8 |
| 240 | 8 |
| 270 | 8 |
| 300 | 9 |
| 330 | 8 |

**C[C@@H](Br)c1ccc(Cl)cc1**

| C1-C2-C4-C5 angle (degrees) | relative energy (kJ/mol) |
| --- | --- |
| 0 | 3 |
| 30 | 9 |
| 60 | 8 |
| 90 | 3 |
| 120 | 0 |
| 150 | 1 |
| 180 | 4 |
| 210 | 10 |
| 240 | 8 |
| 270 | 4 |
| 300 | 0 |
| 330 | 1 |